**Conformers of C#C[C@H](O)/C=C\C(=O)Cl, computed (isolated molecules, atoms numbered as in the SMILES, hydrogens last, ±0.4 kJ/mol)**

conformer	shape	energy above the lowest (kJ/mol)
1	C2-C3-O4-H12 163°; C2-C3-C5-C6 -163°; C5-C6-C7-O8 -17°; hydrogen bond O4-H···O8 2.12 Å	0.0
2	C2-C3-O4-H12 53°; C2-C3-C5-C6 -86°; C5-C6-C7-O8 7°	0.4
3	C2-C3-O4-H12 -57°; C2-C3-C5-C6 70°; C5-C6-C7-O8 13°; hydrogen bond O4-H···O8 1.92 Å	2.0
4	C2-C3-O4-H12 51°; C2-C3-C5-C6 -92°; C5-C6-C7-O8 -165°	12.2